# Reaction enthalpies from bond strengths, computed (gas phase, 298.15 K, bond dissociation enthalpies in kcal/mol, machine-learned potential, ±0.6 kcal/mol)

C(=CCC1CC1)=Cc1cccs1 + chlorine (ClCl) -> Clc1ccsc1C=C=CCC1CC1 + hydrogen chloride (Cl)
Broken: C-H in C(=CCC1CC1)=Cc1cccs1 115.6, Cl-Cl in chlorine (ClCl) 57.8
Formed: C-Cl in Clc1ccsc1C=C=CCC1CC1 99.0, H-Cl in hydrogen chloride (Cl) 103.0
ΔH = 173.4 - 202.0 = -28.6 kcal/mol

CC(=O)Oc1csc(C(C)(C)C)n1 + chloromethane (CCl) -> CC(=O)Oc1csc(C)n1 + CC(C)(C)Cl
Broken: C-C in CC(=O)Oc1csc(C(C)(C)C)n1 102.9, C-Cl in chloromethane (CCl) 83.6
Formed: C-C in CC(=O)Oc1csc(C)n1 105.3, C-Cl in CC(C)(C)Cl 85.4
ΔH = 186.5 - 190.7 = -4.2 kcal/mol

O=Cc1nc(S)cc(-c2ccccc2)n1 + chloromethane (CCl) -> Cc1cc(S)nc(C=O)n1 + chlorobenzene (Clc1ccccc1)
Broken: C-C in O=Cc1nc(S)cc(-c2ccccc2)n1 115.8, C-Cl in chloromethane (CCl) 83.6
Formed: C-C in Cc1cc(S)nc(C=O)n1 102.0, C-Cl in chlorobenzene (Clc1ccccc1) 96.9
ΔH = 199.4 - 198.9 = 0.5 kcal/mol

CC(=O)NCC(=O)N(C)COC(C)=O + ammonia (N) -> CC(=O)OCN(C)C(=O)CN + acetamide (CC(N)=O)
Broken: C-N in CC(=O)NCC(=O)N(C)COC(C)=O 94.3, N-H in ammonia (N) 107.2
Formed: C-N in CC(=O)OCN(C)C(=O)CN 83.6, N-H in acetamide (CC(N)=O) 111.6
ΔH = 201.5 - 195.2 = 6.3 kcal/mol